**Tautomers, computed (gas phase, 298.15 K, ±0.4 kcal/mol)**

| tautomer A | tautomer B | ΔH (A to B) (kcal/mol) | ΔG (A to B) (kcal/mol) |
| --- | --- | --- | --- |
| O=CCOC(=O)C(O)F | O=C(F)C(O)OC=CO | 12.4 | 12.0 |
| O=CCOC(=O)C(O)F | OC=COC(O)=C(O)F | 39.5 | 39.0 |
| O=CCOC(=O)C(O)F | O=CCOC(O)=C(O)F | 29.7 | 30.2 |
| O=CCOC(=O)C(O)F | O=C(OC=CO)C(O)F | 6.8 | 6.7 |
| CNc1cnns1 | CN=c1cn[nH]s1 | 10.1 | 9.9 |
| O=C(O)C1CCN(S)C1 | OC(O)=C1CCN(S)C1 | 24.8 | 24.2 |
| C=CCC(=NO)C(=O)O | C=CCC(N=O)C(=O)O | 18.7 | 18.0 |
| CC(=O)C(O)CC#N | CC(O)C(O)=CC#N | 6.9 | 7.3 |
| CC(=O)C(O)CC#N | CC(O)=C(O)CC#N | 9.7 | 9.5 |
| CC(=O)C(O)CC#N | CC(O)C(=O)CC#N | 2.8 | 2.7 |
| CC(=O)C(O)CC#N | C=C(O)C(O)CC#N | 12.4 | 12.7 |
| CSC(C)C(=O)O | CSC(C)=C(O)O | 18.8 | 18.4 |
| CCC=CC(=O)CC | CC=CCC(=O)CC | 1.3 | 0.8 |
| CCC=CC(=O)CC | CC=C(O)C=CCC | 9.4 | 8.8 |
| CCC=CC(=O)CC | CC=CC=C(O)CC | 7.7 | 7.4 |
| CCC=CC(=O)CC | CC=CCC(O)=CC | 12.2 | 12.0 |
| CCNC(=O)C(N)Cl | CCNC(O)C(=N)Cl | 21.5 | 21.8 |
| CCNC(=O)C(N)Cl | CCN=C(O)C(N)Cl | 15.1 | 15.5 |
| CCNC(=O)C(N)Cl | CCNC(O)=C(N)Cl | 27.7 | 27.8 |
| CN(C)c1cc(N)on1 | CN(C)C1=NOC(=N)C1 | 5.9 | 6.0 |
| CN(C)c1cc(N)on1 | CN(C)c1cc(=N)o[nH]1 | 15.2 | 15.4 |
| O=C(O)CC(O)C=CO | O=CCC(O)CC(=O)O | -5.9 | -6.3 |
| O=C(O)CC(O)C=CO | OC=CC(O)C=C(O)O | 27.2 | 26.9 |
| O=C(O)CC(O)C=CO | O=CCC(O)C=C(O)O | 17.0 | 17.0 |
| CCNC(=O)NC=O | CCN=C(O)N=CO | 21.7 | 22.2 |
| CCNC(=O)NC=O | CCN=C(O)NC=O | 16.4 | 16.7 |
| CCNC(=O)NC=O | CCNC(=O)N=CO | 8.1 | 8.4 |
| CCNC(=O)NC=O | CCNC(O)=NC=O | 10.7 | 11.1 |
| N#Cc1cnc(O)nc1 | N#Cc1cnc(=O)[nH]c1 | 3.1 | 2.8 |